Computed reaction enthalpies from bond strengths (gas phase, 298.15 K, bond dissociation enthalpies in kJ/mol, ±2 kJ/mol)

C=C(C)CC(N=O)P(C)C + [H][H] → CC(N=O)P(C)C + C=CC: ΔH -28.6 kJ/mol
  broken: C-C in C=C(C)CC(N=O)P(C)C 406.6, H-H in [H][H] 435.4
  formed: C-H in CC(N=O)P(C)C 420.2, C-H in C=CC 450.4